Calculated reaction enthalpies from bond strengths (isolated molecules, 298.15 K, bond dissociation enthalpies in kJ/mol, ±2 kJ/mol)

O=CCC=CC1CCC1 + [H][H] -> C=CCC=O + C1CCC1
Broken: C-C in O=CCC=CC1CCC1 428.7, H-H in [H][H] 435.4
Formed: C-H in C=CCC=O 464.3, C-H in C1CCC1 417.6
ΔH = 864.1 - 881.9 = -17.8 kJ/mol

O=CCC=COS(=O)(=O)O + OO -> O=CO + O=S(=O)(O)OC=CCO
Broken: C-C in O=CCC=COS(=O)(=O)O 305.4, O-O in OO 209.5
Formed: C-O in O=CO 456.8, C-O in O=S(=O)(O)OC=CCO 343.4
ΔH = 514.9 - 800.2 = -285.3 kJ/mol

O=CCC=Cc1ccc(C(F)(F)F)cc1 + F -> O=CCC=CF + FC(F)(F)c1ccccc1
Broken: C-C in O=CCC=Cc1ccc(C(F)(F)F)cc1 490.0, F-H in F 570.3
Formed: C-F in O=CCC=CF 520.8, C-H in FC(F)(F)c1ccccc1 473.1
ΔH = 1060.3 - 993.9 = 66.4 kJ/mol